**Computed geometry (gas phase, Å, at the energy minimum)**

28
C10H15BrNP
H -4.176 -0.340 -0.951
H 0.375 -1.752 2.210
H -2.399 2.246 -1.836
H 1.077 -1.669 -1.329
H 2.483 -0.166 2.432
N 4.082 -0.374 -0.523
C 3.091 -0.923 -1.228
C 1.842 -1.234 -0.700
C -1.985 1.329 -2.255
C -0.782 0.893 0.278
H -3.762 1.061 0.062
C 1.585 -0.967 0.641
H -1.016 1.544 -2.703
P -1.801 0.020 -0.991
C -0.534 0.063 1.534
H -0.337 -1.888 0.607
C 3.829 -0.122 0.765
H 0.030 0.673 2.241
H 4.639 0.322 1.330
C -3.464 0.054 -0.227
Br -1.486 2.647 0.848
H 0.166 1.147 -0.195
H -3.488 -0.595 0.648
C 0.241 -1.234 1.259
C 2.617 -0.396 1.383
H -1.488 -0.172 2.010
H 3.306 -1.125 -2.270
H -2.644 0.959 -3.039

Structure: CP(C)[C@@H](Br)CCc1ccncc1

26
C9H14O3
H 0.440 -1.823 0.575
C -2.411 0.151 2.745
C -0.787 -0.074 0.826
C -0.671 1.436 0.635
O -3.160 0.791 2.045
C 2.139 -1.270 -1.463
H -1.065 -1.456 2.477
C -1.086 -0.379 2.285
H -1.202 3.111 -0.581
H 1.322 -0.395 1.068
H 1.858 -1.175 -3.585
C 0.524 -0.748 0.413
C 0.911 -0.493 -1.033
H 1.107 0.567 -1.215
H 3.502 -1.631 -3.068
H -2.682 -0.072 3.792
H -0.314 0.061 2.924
O 0.048 2.084 1.365
H 2.936 0.052 -2.942
O 2.677 -2.069 -0.729
C 2.648 -0.996 -2.854
H -2.515 1.944 -0.263
H -1.257 1.535 -1.421
H -1.604 -0.444 0.202
H 0.097 -0.766 -1.712
C -1.454 2.059 -0.485

Structure: CC(=O)CC[C@@H](CC=O)C(C)=O

26
C10H16
H 0.807 -4.139 -0.524
C -0.215 1.339 0.332
C 1.555 -0.466 0.336
H 0.209 -3.829 -2.244
H 2.445 -0.840 -0.174
C 0.420 -3.443 -1.257
H -2.173 0.624 0.888
H -1.600 0.025 -0.654
C 0.216 -2.162 -0.950
C -1.289 0.249 0.370
H 0.876 -2.378 1.032
C -0.782 -1.017 1.054
H -0.171 -1.500 -1.717
H -1.558 -1.783 1.055
H -1.186 4.621 -0.356
H -0.559 -0.785 2.099
H 1.853 -0.216 1.358
C 0.492 -1.572 0.401
C 1.047 0.799 -0.347
H 0.040 1.606 1.365
C -0.715 2.565 -0.361
H 0.822 0.597 -1.399
H -0.531 3.934 1.229
H 1.823 1.566 -0.337
C -0.816 3.771 0.198
H -1.012 2.436 -1.399

Structure: C=C[C@H]1CC[C@@H](C=C)CC1

26
C8H15NS2
H 2.092 -1.208 -0.240
H 1.462 -2.731 -0.824
H 0.575 2.426 1.715
H -0.485 -2.567 0.652
H -0.511 -1.630 -1.778
C -0.161 -0.557 1.334
H -0.816 0.778 -1.784
H 0.674 0.070 1.653
C 1.052 1.301 -0.901
H -2.723 -0.121 -0.719
C -0.145 0.354 -1.031
C 1.166 -1.751 -0.448
C 0.352 -1.019 -1.513
C -0.963 0.177 0.260
H -0.472 3.795 1.325
H -2.696 -0.757 0.783
C 0.362 -1.905 0.837
C -0.138 2.816 0.988
S 0.663 3.036 -0.604
S -1.608 1.780 0.908
H 0.946 -0.880 -2.418
H -0.800 -0.689 2.210
H 1.741 0.969 -0.124
N -2.141 -0.615 -0.053
H 0.972 -2.366 1.616
H 1.603 1.293 -1.841

Structure: N[C@@]12CCCC[C@@H]1CSCS2